Conformers of C1C[C@H]2C[C@H](N[C@H]3CC[C@@H]4OCC[C@H]34)SC[C@@H]2O1, calculated (isolated molecules, atoms numbered as in the SMILES, hydrogens last, ±0.4 kJ/mol)

conformer	shape	relative energy (kJ/mol)
1	C4-C5-N6-C7 169°; C5-N6-C7-C8 169°; C2 on C3 equatorial; N6 on C5 axial; O18 on C17 equatorial	0.0
2	C4-C5-N6-C7 72°; C5-N6-C7-C8 148°; C2 on C3 equatorial; N6 on C5 axial; O18 on C17 equatorial	7.6
3	C4-C5-N6-C7 65°; C5-N6-C7-C8 58°; C2 on C3 equatorial; N6 on C5 axial; O18 on C17 equatorial	11.3
4	C4-C5-N6-C7 77°; C5-N6-C7-C8 70°; C2 on C3 equatorial; N6 on C5 axial; O18 on C17 equatorial	13.9